Enthalpies of homolysis, calculated (gas phase, 298.15 K, ±0.5 kcal/mol)

C[Si](C)(C)CC=Cc1ccc(C#N)cc1:

bond	radicals formed	enthalpy of homolysis (kcal/mol)
C-Si	methyl radical, [CH3] + C[Si](C)CC=Cc1ccc(C#N)cc1	92.6
C-Si	C[Si](C)C + [CH2]C=Cc1ccc(C#N)cc1	73.1
C-C	[CH2][Si](C)(C)C + [CH]=Cc1ccc(C#N)cc1	100.8
C-C	[CH]=CC[Si](C)(C)C + N#Cc1cc[c]cc1	118.3
C-C	C[Si](C)(C)CC=Cc1cc[c]cc1 + [C]#N	134.8
C-H	[CH2][Si](C)(C)CC=Cc1ccc(C#N)cc1 + hydrogen atom, [H]	101.2
C-H	C[Si](C)(C)[CH]C=Cc1ccc(C#N)cc1 + hydrogen atom, [H]	82.8
C-H	C[Si](C)(C)C[C]=Cc1ccc(C#N)cc1 + hydrogen atom, [H]	106.7
C-H	C[Si](C)(C)CC=[C]c1ccc(C#N)cc1 + hydrogen atom, [H]	103.2
C-H	C[Si](C)(C)CC=Cc1[c]cc(C#N)cc1 + hydrogen atom, [H]	112.4
C-H	C[Si](C)(C)CC=Cc1c[c]c(C#N)cc1 + hydrogen atom, [H]	114.2

CC(=O)OC(C)CCBr:

bond	radicals formed	enthalpy of homolysis (kcal/mol)
C-C	methyl radical, [CH3] + CC(CCBr)O[C]=O	93.8
C-O	acetyl radical, C[C]=O + CC([O])CCBr	100.4
C-O	CC([O])=O + C[CH]CCBr	90.7
C-C	CC(=O)O[CH]CCBr + methyl radical, [CH3]	90.3
C-C	C[CH]OC(C)=O + [CH2]CBr	87.3
C-C	[CH2]C(C)OC(C)=O + [CH2]Br	91.2
C-Br	[CH2]CC(C)OC(C)=O + bromine atom, [Br]	71.6
C-H	[CH2]C(=O)OC(C)CCBr + hydrogen atom, [H]	98.6
C-H	C[C](CCBr)OC(C)=O + hydrogen atom, [H]	100.1
C-H	[CH2]C(CCBr)OC(C)=O + hydrogen atom, [H]	103.0
C-H	CC(=O)OC(C)[CH]CBr + hydrogen atom, [H]	97.7
C-H	CC(=O)OC(C)C[CH]Br + hydrogen atom, [H]	99.1

C=CC(C=O)OC(C)=N:

bond	radicals formed	enthalpy of homolysis (kcal/mol)
C-C	vinyl radical, [CH]=C + CC(=N)O[CH]C=O	89.2
C-C	C=C[CH]OC(C)=N + formyl radical, [CH]=O	66.2
C-O	C=C[CH]C=O + CC(=N)[O]	59.5
C-O	C=CC([O])C=O + C[C]=N	98.6
C-C	C=CC(C=O)O[C]=N + methyl radical, [CH3]	96.5
C-H	[CH]=CC(C=O)OC(C)=N + hydrogen atom, [H]	112.3
C-H	C=[C]C(C=O)OC(C)=N + hydrogen atom, [H]	110.7
C-H	C=C[C](C=O)OC(C)=N + hydrogen atom, [H]	79.3
C-H	C=CC([C]=O)OC(C)=N + hydrogen atom, [H]	89.7
C-H	[CH2]C(=N)OC(C=C)C=O + hydrogen atom, [H]	96.4
N-H	C=CC(C=O)OC(C)=[N] + hydrogen atom, [H]	99.6

CC(C)CC(C)S:

bond	radicals formed	enthalpy of homolysis (kcal/mol)
C-C	methyl radical, [CH3] + C[CH]CC(C)S	87.7
C-C	isopropyl radical, C[CH]C + [CH2]C(C)S	86.6
C-C	[CH2]C(C)C + C[CH]S	83.2
C-C	CC(C)C[CH]S + methyl radical, [CH3]	83.2
C-S	C[CH]CC(C)C + sulfanyl radical, [SH]	73.8
C-H	[CH2]C(C)CC(C)S + hydrogen atom, [H]	101.6
C-H	C[C](C)CC(C)S + hydrogen atom, [H]	96.4
C-H	CC(C)[CH]C(C)S + hydrogen atom, [H]	98.2
C-H	C[C](S)CC(C)C + hydrogen atom, [H]	92.4
C-H	[CH2]C(S)CC(C)C + hydrogen atom, [H]	100.6
S-H	CC(C)CC(C)[S] + hydrogen atom, [H]	87.5